Isomers, computed (gas phase, 298.15 K):

C13H23NO (±0.2 kcal/mol):

isomer: ΔH relative to the lowest isomer listed (kcal/mol)
C1CC[C@]23CCCC[C@@H]2OCNC[C@@H]3C1: 0.0
C1CC[C@]23CCCC[C@H]2OCNC[C@@H]3C1: 4.6
C1CC[C@]23CCCC[C@H]2OCNC[C@H]3C1: 7.5
C1CC[C@]23CCCC[C@@H]2OCNC[C@H]3C1: 8.8

C11H14N2O2 (±0.7 kcal/mol):

C=C[C@H](N)OC(=O)Cc1ccc(N)cc1: 0.0
COc1ccc(C(=N)CNC(C)=O)cc1: 2.1
CC(C)[C@H]1CN1c1ccc([N+](=O)[O-])cc1: 80.9

C7H11NO2 (±0.2 kcal/mol):

CC(=O)C/C=C/CC(N)=O: 0.0
CC(=O)C/C=C\CC(N)=O: 0.9

C17H25N3O3 (±0.3 kcal/mol):

CO[C@H]1Cc2cc(CCO)nnc2O[C@H]1/C=N/C1CCCCC1: 0.0
CO[C@H]1Cc2cc(CCO)nnc2O[C@H]1/C=N\C1CCCCC1: 6.4
CO[C@H]1Cc2cc(CCO)nnc2O[C@@H]1/C=N\C1CCCCC1: 6.8

C11H9NO3 (±0.2 kcal/mol):

C=C/C=C(/C=O)c1ccc([N+](=O)[O-])cc1: 0.0
C=C/C=C(\C=O)c1ccc([N+](=O)[O-])cc1: 2.5

C12H20FN3O2S2 (±0.3 kcal/mol):

CSCO[C@]1(NCc2nnco2)[C@@H](SC)C[C@H](C)[C@H]1F: 0.0
CSCO[C@]1(NCc2nnco2)[C@H](SC)C[C@@H](C)[C@H]1F: 0.7
CSCO[C@]1(NCc2nnco2)[C@H](SC)C[C@H](C)[C@H]1F: 1.5
CSCO[C@]1(NCc2nnco2)[C@H](SC)C[C@H](C)[C@@H]1F: 2.4

C16H24N6S (±0.3 kcal/mol):

CSc1cc(N(C)[C@H]2CNCC[C@H](CN)C2)nc2cnncc12: 0.0
CSc1cc(N(C)[C@H]2CNCC[C@@H](CN)C2)nc2cnncc12: 2.4

C11H16N4O6S (±0.9 kcal/mol):

COc1ncncc1[C@H](OC(=O)O)[C@H]1CN[C@@H](S(N)(=O)=O)C1: 0.0
C[C@H](c1coc(NC[C@H]2SCO[C@H]2[N+](=O)[O-])n1)[C@H](O)C(N)=O: 65.5
O=C(Oc1nnsn1)[C@]1(N(O)CCO)C[C@H]2COCO[C@H]2C1: 80.7